**Geometry, calculated (gas phase, Å, at the energy minimum)**

26
C11H12O3
O 1.8454 4.7539 2.7268
H 1.1602 3.0131 3.4733
H 0.0409 -4.6700 -0.3956
C 0.7378 0.2613 -0.7283
O -1.0641 2.6563 -0.7203
C -1.0724 1.6811 0.3092
H -1.4381 -2.9160 -0.4123
C 0.2636 -4.4327 -1.4371
H 0.4200 4.0182 0.6012
C 0.4236 3.3507 1.4509
H 2.2132 -1.0279 -1.6160
H -0.2277 1.5604 2.3268
H 0.8793 -5.2167 -1.8640
H 1.3423 1.1548 -0.8122
C -0.2572 2.2006 1.4505
C 0.4509 -2.1062 -1.0673
O 1.0228 -3.2430 -1.5381
C 1.1990 3.7338 2.6350
C -0.8190 -2.0377 -0.5064
H -1.4428 2.2530 -1.5042
H -2.2971 -0.7535 0.3637
C 1.2289 -0.9479 -1.1778
C -0.5419 0.3481 -0.1669
H -0.6680 -4.3542 -1.9995
C -1.3039 -0.8045 -0.0648
H -2.0957 1.5250 0.6734
SMILES: COc1ccc([C@H](O)/C=C/C=O)cc1

23
C6H11BO4S
H -0.5603 0.5748 -3.4385
H -0.5461 0.0504 3.7451
H 1.2319 0.0811 3.9172
C 1.8578 -0.1884 1.2402
H 0.4041 1.4258 3.1477
O 0.6225 0.9797 -1.0189
H -1.6837 -0.7640 -3.6018
H 2.6207 -0.6174 1.8929
H 1.6524 -1.9244 -0.0365
C 0.3891 0.3431 3.2790
O -2.8833 1.5362 -2.4173
S 0.0189 -1.3276 -2.1084
H -1.7588 -0.4734 -0.2167
O -0.4154 -0.8802 1.4046
H 2.0899 0.8741 1.1441
H 2.8453 -0.7480 -0.5887
C 0.8481 -0.2093 -1.0329
C 1.8657 -0.8599 -0.1213
H -3.4900 1.9014 -1.7697
C -1.1220 -0.1703 -2.8780
O -2.3676 0.1702 -0.5936
C 0.5162 -0.3059 1.9295
B -2.1354 0.5320 -1.8780
SMILES: CC(=O)CCC(=O)SCB(O)O

15
C5H5BrO4
O 0.2412 1.0597 2.4702
H -1.2269 -1.6519 -0.3322
C -1.0193 -0.8503 1.5766
O -1.0303 -0.1704 3.7970
Br 2.6372 -0.1666 -2.7330
O 0.7358 0.9765 -0.1160
H 0.4106 0.3636 -3.6857
H 0.5033 1.1020 1.5287
C 0.8197 0.4908 -2.6940
C -0.7673 -0.8731 0.2592
H -1.6726 -1.6231 1.9578
C 0.0760 0.0470 -0.5237
C -0.5910 0.0537 2.6977
O 0.0209 -0.2824 -1.8279
H 0.8627 1.5244 -2.3746
SMILES: O=C(O)/C=C\C(=O)OCBr

28
C10H12N2O3S
C 2.2674 -1.8516 -0.1256
O -0.1827 2.2284 -0.3470
C 1.7653 0.7151 0.8038
H -1.2399 0.6668 1.4992
H -1.6555 -0.6992 0.4502
H -4.9122 0.6846 -1.1092
H -3.3779 0.2286 -1.9071
O -3.8474 0.9697 1.4885
C -0.7658 0.5063 -1.8656
C 3.1682 -1.2556 0.7600
H 5.0381 -1.3786 1.5397
O -2.9086 2.4677 -0.2581
C 2.9012 0.0362 1.2186
H 4.5999 -2.6871 0.6075
N -1.0921 0.2176 -2.9370
S -3.1303 1.1401 0.2626
H -4.0819 -0.8166 -0.6210
C -3.9469 0.1988 -0.9827
H 1.5771 1.7188 1.1535
H -1.0463 2.6661 -0.4126
N 4.2793 -1.9563 1.2196
C 1.1338 -1.1693 -0.5404
C 0.8711 0.1181 -0.0801
H 0.4627 -1.6442 -1.2450
C -0.4024 0.8509 -0.4654
H 2.4604 -2.8498 -0.4955
H 3.5907 0.5128 1.9030
C -1.5251 0.3817 0.4861
SMILES: CS(=O)(=O)C[C@](O)(C#N)c1ccc(N)cc1